## Bonds broken and formed, computed (isolated molecules, 298.15 K, bond dissociation enthalpies in kJ/mol, from a machine-learned potential, ±2 kJ/mol)

O=C(O)CC(F)C(F)F + C (methane) → CF (fluoromethane) + O=C(O)CCC(F)F; broken F-C in O=C(O)CC(F)C(F)F 467.9, C-H in C (methane) 438.0; formed F-C in CF (fluoromethane) 461.5, C-H in O=C(O)CCC(F)F 424.9; ΔH 905.9 - 886.4 = 19.5 kJ/mol

COC(O)C[SiH3] + CCl (chloromethane) → C (methane) + COC(O)C([SiH3])Cl; broken H-C in COC(O)C[SiH3] 413.4, C-Cl in CCl (chloromethane) 349.7; formed H-C in C (methane) 438.0, C-Cl in COC(O)C([SiH3])Cl 339.1; ΔH 763.1 - 777.1 = -14.0 kJ/mol